Calculated conformers of N#CC/C(Cc1ccc(Cl)cc1)=N/O (gas phase, atoms numbered as in the SMILES, hydrogens last, ±0.1 kcal/mol)

| conformer | shape | energy above the lowest (kcal/mol) |
| --- | --- | --- |
| 1 | C2-C3-C4-C5 51°; C3-C4-C5-C6 59°; C4-C5-C6-C7 -105°; C4-N13-O14-H23 -178° | 0.00 |
| 2 | C2-C3-C4-C5 -52°; C3-C4-C5-C6 -66°; C4-C5-C6-C7 -71°; C4-N13-O14-H23 177° | 0.04 |
| 3 | C2-C3-C4-C5 52°; C3-C4-C5-C6 -88°; C4-C5-C6-C7 -58°; C4-N13-O14-H23 177° | 1.81 |